# Conformers, calculated (gas phase, atoms numbered as in the SMILES, hydrogens last, ±0.4 kJ/mol)

## CO[C@H]1C(=O)OC[C@H]1C1CCC1

conformer: shape, ΔE (kJ/mol)
1: C1-O2-C3-C4 73°; C7-C8-C9-C10 -173°, 0.0
2: C1-O2-C3-C4 78°; C7-C8-C9-C10 -66°, 1.9
3: C1-O2-C3-C4 73°; C7-C8-C9-C10 -60°, 6.7
4: C1-O2-C3-C4 73°; C7-C8-C9-C10 52°, 7.3

## CO[C@H]1C(=O)OC[C@@H]1C1CCC1

1: C1-O2-C3-C4 71°; C7-C8-C9-C10 71°, 0.0
2: C1-O2-C3-C4 78°; C7-C8-C9-C10 69°, 0.3
3: C1-O2-C3-C4 79°; C7-C8-C9-C10 -61°, 2.9
4: C1-O2-C3-C4 77°; C7-C8-C9-C10 49°, 3.1
5: C1-O2-C3-C4 71°; C7-C8-C9-C10 63°, 3.4

## C=Cc1cc(S(C)(=O)=O)cc(S(=O)(=O)NC)c1O

1: C1-C2-C3-C4 -24°; C4-C5-S6-C7 -92°; C10-C11-S12-O13 -167°; C11-S12-N15-C16 59°; C11-C17-O18-H31 -7°; hydrogen bond O18-H···O13 1.73 Å, 0.0
2: C1-C2-C3-C4 17°; C4-C5-S6-C7 -95°; C10-C11-S12-O13 -154°; C11-S12-N15-C16 -82°; C11-C17-O18-H31 -10°; hydrogen bond O18-H···O13 1.80 Å, 5.0
3: C1-C2-C3-C4 -24°; C4-C5-S6-C7 -91°; C10-C11-S12-O13 -176°; C11-S12-N15-C16 77°; C11-C17-O18-H31 -4°; hydrogen bond O18-H···O13 1.71 Å, 5.4
4: C1-C2-C3-C4 -24°; C4-C5-S6-C7 90°; C10-C11-S12-O13 -169°; C11-S12-N15-C16 79°; C11-C17-O18-H31 -7°; hydrogen bond O18-H···O13 1.72 Å, 9.6

## CNc1cccc(S(N)(=O)=O)c1/N=C/c1ccccc1

1: C1-N2-C3-C4 19°; C6-C7-S8-N9 -124°; C7-S8-N9-H28 120°; C7-C12-N13-C14 76°; N13-C14-C15-C16 1°, 0.0
2: C1-N2-C3-C4 -13°; C6-C7-S8-N9 -122°; C7-S8-N9-H28 -110°; C7-C12-N13-C14 76°; N13-C14-C15-C16 0°, 3.8
3: C1-N2-C3-C4 -17°; C6-C7-S8-N9 -117°; C7-S8-N9-H28 -126°; C7-C12-N13-C14 -88°; N13-C14-C15-C16 -9°, 8.1
4: C1-N2-C3-C4 -19°; C6-C7-S8-N9 9°; C7-S8-N9-H28 110°; C7-C12-N13-C14 -68°; N13-C14-C15-C16 174°, 8.3

## CNc1cccc(S(N)(=O)=O)c1/N=C\c1ccccc1

1: C1-N2-C3-C4 15°; C6-C7-S8-N9 -125°; C7-S8-N9-H28 -55°; C7-C12-N13-C14 108°; N13-C14-C15-C16 156°; hydrogen bond N9-H···N13 2.25 Å, 0.0
2: C1-N2-C3-C4 -18°; C6-C7-S8-N9 -125°; C7-S8-N9-H28 -54°; C7-C12-N13-C14 114°; N13-C14-C15-C16 -38°; hydrogen bond N9-H···N13 2.23 Å, 1.0
3: C1-N2-C3-C4 -16°; C6-C7-S8-N9 120°; C7-S8-N9-H28 -147°; C7-C12-N13-C14 -107°; N13-C14-C15-C16 -160°, 9.3
4: C1-N2-C3-C4 -19°; C6-C7-S8-N9 -78°; C7-S8-N9-H28 -98°; C7-C12-N13-C14 -71°; N13-C14-C15-C16 -38°, 13.8

## CC[C@H]1C[C@H](C(N)=O)CCCN1

1: C1-C2-C3-C4 57°; C4-C5-C6-N7 133°; C5-C6-N7-H22 177°, 0.0
2: C1-C2-C3-C4 -70°; C4-C5-C6-N7 85°; C5-C6-N7-H22 8°, 5.0
3: C1-C2-C3-C4 176°; C4-C5-C6-N7 -78°; C5-C6-N7-H22 175°; hydrogen bond N7-H···N12 2.09 Å, 6.1
4: C1-C2-C3-C4 62°; C4-C5-C6-N7 -81°; C5-C6-N7-H22 12°; hydrogen bond N7-H···N12 2.11 Å, 8.2
5: C1-C2-C3-C4 -62°; C4-C5-C6-N7 172°; C5-C6-N7-H22 -173°, 9.1